Conformers of CSN1CC[C@H](C(N)=O)C1, calculated (gas phase, atoms numbered as in the SMILES, hydrogens last, ±0.4 kJ/mol)

{"conformer": "1", "shape": "C1-S2-N3-C4 -65°; C5-C6-C7-N8 -67°; C6-C7-N8-H19 -7°", "energy_above_the_lowest_kj_per_mol": 0.00}
{"conformer": "2", "shape": "C1-S2-N3-C4 124°; C5-C6-C7-N8 -73°; C6-C7-N8-H19 175°", "energy_above_the_lowest_kj_per_mol": 4.59}
{"conformer": "3", "shape": "C1-S2-N3-C4 64°; C5-C6-C7-N8 136°; C6-C7-N8-H19 179°", "energy_above_the_lowest_kj_per_mol": 5.80}
{"conformer": "4", "shape": "C1-S2-N3-C4 63°; C5-C6-C7-N8 121°; C6-C7-N8-H19 0°", "energy_above_the_lowest_kj_per_mol": 5.94}